# Geometry (calculated, isolated molecules, Å, at the energy minimum)

26
C10H12O3S
H -2.9065 -3.8918 -0.5459
H -0.8841 0.2992 -2.8682
H -3.4968 -2.4249 1.5523
C -2.5394 -2.9059 -0.3179
C -1.3658 -0.7228 -0.3903
H -1.5598 1.7676 -2.1287
H 2.0098 0.5005 3.0886
S -1.4501 -2.1284 -1.3881
C -2.8296 -2.1231 0.7604
O 2.6257 1.6843 -1.7979
H -0.6609 1.2078 0.0340
C -0.7335 1.0638 -2.1034
H 2.8007 0.0710 0.3520
O 0.4711 1.7857 -2.4035
H 1.4257 -0.7917 1.0855
C 1.0010 0.1631 -0.7913
H 1.8221 2.2641 2.9646
C 1.5063 1.2824 -1.6865
O 1.3847 1.2632 1.2662
H 1.1814 -0.7739 -1.3288
C -2.1546 -0.8716 0.7168
H 3.2173 1.4649 2.2063
H -2.2393 -0.1065 1.4743
C -0.5005 0.4429 -0.7264
C 1.7213 0.1083 0.5332
C 2.1541 1.3719 2.4428

Structure: COC[C@@H]1C(=O)OC[C@H]1c1cccs1